Deprotonation enthalpies, calculated (isolated molecules, 298.15 K, machine-learned potential, ±2 kJ/mol)

**CC(=O)OC1CCN(C(C)=O)C(=O)C1**

ion formed: atom; deprotonation enthalpy (kJ/mol)
CC(=O)OC1[CH-]C(=O)N(C(C)=O)CC1: C; 1460.1
[CH2-]C(=O)OC1CCN(C(C)=O)C(=O)C1: C; 1512.3
[CH2-]C(=O)N1CCC(OC(C)=O)CC1=O: C; 1526.0

**CC(=O)OC1CCN(C(N)=O)C(=O)C1**

CC(=O)OC1[CH-]C(=O)N(C(N)=O)CC1: C; 1455.9
CC(=O)OC1CCN(C([NH-])=O)C(=O)C1: N; 1500.9
[CH2-]C(=O)OC1CCN(C(N)=O)C(=O)C1: C; 1518.2

**CC(=O)OC1CCN(C=O)C(=O)C1**

CC(=O)OC1[CH-]C(=O)N(C=O)CC1: C; 1449.9
[CH2-]C(=O)OC1CCN(C=O)C(=O)C1: C; 1505.0